Computed conformers (isolated molecules, atoms numbered as in the SMILES, hydrogens last, from a machine-learned potential, ±0.4 kJ/mol)

**CP(C)/C=C\C=C/CF**

conformer	shape	relative energy (kJ/mol)
1	C1-P2-C4-C5 -128°; C4-C5-C6-C7 178°; C6-C7-C8-F9 128°	0.00
2	C1-P2-C4-C5 127°; C4-C5-C6-C7 -180°; C6-C7-C8-F9 2°	3.81
3	C1-P2-C4-C5 -169°; C4-C5-C6-C7 -57°; C6-C7-C8-F9 -134°	10.98

**CP(C)/C=C\C=C\CF**

conformer	shape	relative energy (kJ/mol)
1	C1-P2-C4-C5 130°; C4-C5-C6-C7 -179°; C6-C7-C8-F9 124°	0.00
2	C1-P2-C4-C5 -110°; C4-C5-C6-C7 37°; C6-C7-C8-F9 -1°	15.94
3	C1-P2-C4-C5 -52°; C4-C5-C6-C7 -180°; C6-C7-C8-F9 0°	19.23